## Isomers (calculated, isolated molecules, 298.15 K, ±0.3 kcal/mol)

### C8H12Si

isomer: ΔH relative to the lowest isomer listed (kcal/mol)
C=C/C=C/C=C/C=C/[SiH3]: 54.0
C[SiH2]c1ccc(C)cc1: 0.0
C#CC#CC[Si](C)(C)C: 54.1

### C11H15NO

CN(/C=C/C1CC1)Cc1ccco1: 0.0
CN(/C=C\C1CC1)Cc1ccco1: 2.9